## Conformers (calculated, gas phase, atoms numbered as in the SMILES, hydrogens last, ±0.004 eV)

### COc1ccc(C/C=C\C(C)(C)C)cc1

conformer  shape                                                                        ΔE (eV)
1          C1-O2-C3-C4 1°; C5-C6-C7-C8 -128°; C6-C7-C8-C9 -123°; C8-C9-C10-C11 61°      0.000
2          C1-O2-C3-C4 -1°; C5-C6-C7-C8 -36°; C6-C7-C8-C9 117°; C8-C9-C10-C11 -178°     0.000
3          C1-O2-C3-C4 179°; C5-C6-C7-C8 -51°; C6-C7-C8-C9 126°; C8-C9-C10-C11 179°     0.001
4          C1-O2-C3-C4 0°; C5-C6-C7-C8 50°; C6-C7-C8-C9 -122°; C8-C9-C10-C11 179°       0.002
5          C1-O2-C3-C4 -179°; C5-C6-C7-C8 -103°; C6-C7-C8-C9 -131°; C8-C9-C10-C11 -58°  0.015

### COc1ccc(C/C=C/NC(C)=O)cc1

conformer  shape                                                                                          ΔE (eV)
1          C1-O2-C3-C4 179°; C5-C6-C7-C8 123°; C6-C7-C8-C9 116°; C8-C9-N10-C11 178°; C9-N10-C11-C12 179°  0.000
2          C1-O2-C3-C4 0°; C5-C6-C7-C8 117°; C6-C7-C8-C9 120°; C8-C9-N10-C11 -179°; C9-N10-C11-C12 179°   0.002
3          C1-O2-C3-C4 0°; C5-C6-C7-C8 80°; C6-C7-C8-C9 -120°; C8-C9-N10-C11 179°; C9-N10-C11-C12 -178°   0.007
4          C1-O2-C3-C4 0°; C5-C6-C7-C8 87°; C6-C7-C8-C9 0°; C8-C9-N10-C11 180°; C9-N10-C11-C12 178°       0.014
5          C1-O2-C3-C4 -1°; C5-C6-C7-C8 119°; C6-C7-C8-C9 120°; C8-C9-N10-C11 -177°; C9-N10-C11-C12 -1°   0.061

### COc1ccc(C/C=C\NC(C)=O)cc1

conformer  shape                                                                                            ΔE (eV)
1          C1-O2-C3-C4 0°; C5-C6-C7-C8 -119°; C6-C7-C8-C9 32°; C8-C9-N10-C11 -178°; C9-N10-C11-C12 176°     0.000
2          C1-O2-C3-C4 180°; C5-C6-C7-C8 -114°; C6-C7-C8-C9 28°; C8-C9-N10-C11 -177°; C9-N10-C11-C12 176°   0.003
3          C1-O2-C3-C4 -1°; C5-C6-C7-C8 54°; C6-C7-C8-C9 39°; C8-C9-N10-C11 -179°; C9-N10-C11-C12 179°      0.003
4          C1-O2-C3-C4 -180°; C5-C6-C7-C8 40°; C6-C7-C8-C9 -99°; C8-C9-N10-C11 -177°; C9-N10-C11-C12 -179°  0.061
5          C1-O2-C3-C4 0°; C5-C6-C7-C8 138°; C6-C7-C8-C9 107°; C8-C9-N10-C11 178°; C9-N10-C11-C12 -178°     0.063